Conformers, calculated (gas phase, atoms numbered as in the SMILES, hydrogens last, from a machine-learned potential, ±0.4 kJ/mol):

C=C(C(C)C)N1CC[C@@H](O[C@H]2C[C@@H](N)C2)SC1

| conformer | shape | energy above the lowest (kJ/mol) |
| --- | --- | --- |
| 1 | C1-C2-C3-C4 118°; C1-C2-N6-C7 140°; C8-C9-O10-C11 -164°; C9-O10-C11-C12 80°; C12-C13-N14-H36 172° | 0.0 |
| 2 | C1-C2-C3-C4 96°; C1-C2-N6-C7 -2°; C8-C9-O10-C11 -168°; C9-O10-C11-C12 71°; C12-C13-N14-H36 179° | 17.3 |
| 3 | C1-C2-C3-C4 40°; C1-C2-N6-C7 136°; C8-C9-O10-C11 -73°; C9-O10-C11-C12 99°; C12-C13-N14-H36 173° | 19.4 |
| 4 | C1-C2-C3-C4 -72°; C1-C2-N6-C7 11°; C8-C9-O10-C11 54°; C9-O10-C11-C12 163°; C12-C13-N14-H36 45° | 19.9 |
| 5 | C1-C2-C3-C4 4°; C1-C2-N6-C7 -144°; C8-C9-O10-C11 -167°; C9-O10-C11-C12 168°; C12-C13-N14-H36 -72° | 21.3 |

C=C(C(C)C)N1CC[C@@H](O[C@H]2C[C@H](N)C2)SC1

| conformer | shape | energy above the lowest (kJ/mol) |
| --- | --- | --- |
| 1 | C1-C2-C3-C4 -5°; C1-C2-N6-C7 140°; C8-C9-O10-C11 -168°; C9-O10-C11-C12 73°; C12-C13-N14-H36 -50° | 0.0 |
| 2 | C1-C2-C3-C4 82°; C1-C2-N6-C7 -136°; C8-C9-O10-C11 -171°; C9-O10-C11-C12 163°; C12-C13-N14-H36 73° | 14.5 |
| 3 | C1-C2-C3-C4 6°; C1-C2-N6-C7 -4°; C8-C9-O10-C11 -167°; C9-O10-C11-C12 79°; C12-C13-N14-H36 179° | 14.8 |
| 4 | C1-C2-C3-C4 102°; C1-C2-N6-C7 -2°; C8-C9-O10-C11 -80°; C9-O10-C11-C12 87°; C12-C13-N14-H36 -169° | 22.3 |
| 5 | C1-C2-C3-C4 131°; C1-C2-N6-C7 137°; C8-C9-O10-C11 -87°; C9-O10-C11-C12 -176°; C12-C13-N14-H36 -169° | 23.0 |

COC[C@@H](CN)CCCl

| conformer | shape | energy above the lowest (kJ/mol) |
| --- | --- | --- |
| 1 | C1-O2-C3-C4 177°; O2-C3-C4-C5 47°; C3-C4-C5-N6 53°; C4-C5-N6-H18 -81°; C3-C4-C7-C8 52° | 0.0 |
| 2 | C1-O2-C3-C4 178°; O2-C3-C4-C5 -70°; C3-C4-C5-N6 -173°; C4-C5-N6-H18 53°; C3-C4-C7-C8 51° | 0.6 |
| 3 | C1-O2-C3-C4 179°; O2-C3-C4-C5 56°; C3-C4-C5-N6 67°; C4-C5-N6-H18 -75°; C3-C4-C7-C8 -178° | 2.8 |
| 4 | C1-O2-C3-C4 178°; O2-C3-C4-C5 -68°; C3-C4-C5-N6 -62°; C4-C5-N6-H18 -54°; C3-C4-C7-C8 54° | 4.1 |
| 5 | C1-O2-C3-C4 178°; O2-C3-C4-C5 56°; C3-C4-C5-N6 62°; C4-C5-N6-H18 -65°; C3-C4-C7-C8 179° | 4.6 |

CP(C)/N=C/C=C/Cl

| conformer | shape | energy above the lowest (kJ/mol) |
| --- | --- | --- |
| 1 | C1-P2-N4-C5 130°; N4-C5-C6-C7 -180° | 0.0 |
| 2 | C1-P2-N4-C5 130°; N4-C5-C6-C7 0° | 8.0 |
| 3 | C1-P2-N4-C5 -50°; N4-C5-C6-C7 0° | 31.7 |

17
CP(C)/N=C/C=C/Cl conformer 1, 0.0 kJ/mol
C 0.41 1.36 -2.18
P 1.21 0.61 -0.71
C 1.47 2.13 0.27
N -0.25 0.08 0.09
C -0.27 -1.14 0.48
C -1.44 -1.69 1.16
C -1.44 -2.97 1.55
Cl -2.76 -3.70 2.36
H -0.42 2.00 -1.88
H 1.15 1.95 -2.72
H 0.04 0.58 -2.84
H 1.82 1.86 1.26
H 0.55 2.70 0.35
H 2.24 2.73 -0.21
H 0.57 -1.82 0.31
H -2.28 -1.05 1.32
H -0.60 -3.63 1.40

17
CP(C)/N=C/C=C/Cl conformer 2, 8.0 kJ/mol
C 0.53 1.19 -2.08
P 1.24 -0.08 -0.98
C 2.23 1.02 0.10
N -0.13 -0.25 0.08
C -0.53 -1.44 0.30
C -1.67 -1.75 1.17
C -2.36 -0.79 1.78
Cl -3.70 -1.12 2.81
H 1.32 1.60 -2.72
H -0.23 0.74 -2.72
H 0.08 2.00 -1.50
H 1.62 1.84 0.48
H 2.63 0.45 0.94
H 3.07 1.42 -0.48
H -0.03 -2.31 -0.15
H -1.95 -2.79 1.30
H -2.12 0.26 1.68

17
CP(C)/N=C/C=C/Cl conformer 3, 31.7 kJ/mol
C 1.51 -0.41 -1.76
P 1.37 -1.15 -0.08
C 2.18 0.19 0.88
N -0.32 -0.86 0.28
C -0.84 0.30 0.14
C -2.25 0.57 0.43
C -3.07 -0.39 0.87
Cl -4.73 -0.10 1.22
H 1.22 0.64 -1.80
H 2.56 -0.49 -2.07
H 0.91 -0.98 -2.46
H 2.03 0.01 1.95
H 1.81 1.19 0.63
H 3.25 0.15 0.68
H -0.27 1.16 -0.22
H -2.62 1.58 0.28
H -2.74 -1.40 1.03